Calculated isomers (gas phase, 298.15 K)

**C10H19Br (±0.5 kcal/mol)**

| isomer | ΔH relative to the lowest isomer listed (kcal/mol) |
| --- | --- |
| CC(C)(C)[C@@H]1CCCC[C@@H]1Br | 0.0 |
| CC(C)(C)[C@@H](Br)CC1CCC1 | 21.7 |
| CC(C)CC[C@@H](Br)C1CCC1 | 21.9 |

**C15H22F2N4O2S (±0.3 kcal/mol)**

| isomer | ΔH relative to the lowest isomer listed (kcal/mol) |
| --- | --- |
| ON[C@@H]1C[C@@H]([C@H](F)c2noc3c2SCCCNC3)N[C@H]2C[C@@]2(F)C1 | 0.0 |
| ON[C@@H]1C[C@H]([C@@H](F)c2noc3c2SCCCNC3)N[C@H]2C[C@]2(F)C1 | 11.5 |
| ON[C@@H]1C[C@H]([C@@H](F)c2noc3c2SCCCNC3)N[C@@H]2C[C@@]2(F)C1 | 11.5 |
| ON[C@@H]1C[C@@H]([C@@H](F)c2noc3c2SCCCNC3)N[C@H]2C[C@]2(F)C1 | 12.5 |

**C4H6N6O (±0.2 kcal/mol)**

| isomer | ΔH relative to the lowest isomer listed (kcal/mol) |
| --- | --- |
| NN(/C=N/O)c1ccnnn1 | 0.0 |
| NN(/C=N\O)c1ccnnn1 | 2.7 |

**C15H19BrO2S (±0.3 kcal/mol)**

| isomer | ΔH relative to the lowest isomer listed (kcal/mol) |
| --- | --- |
| O=C/C=C/[C@@H]1CCCC[C@@H]1C#C[C@@]1(Br)COCSC1 | 0.0 |
| O=C/C=C/[C@@H]1CCCC[C@H]1C#C[C@@]1(Br)COCSC1 | 1.3 |

**C11H18 (±0.2 kcal/mol)**

| isomer | ΔH relative to the lowest isomer listed (kcal/mol) |
| --- | --- |
| C#C[C@@H]1CCC[C@H](C(C)C)C1 | 0.0 |
| C#C[C@@H]1CCC[C@@H](C(C)C)C1 | 0.3 |

**C6H12OSi (±0.18 kcal/mol)**

| isomer | ΔH relative to the lowest isomer listed (kcal/mol) |
| --- | --- |
| C=C(C)CO/C=C/[SiH3] | 0.0 |
| C=C(C)CO/C=C\[SiH3] | 1.4 |

**C14H15NO (±0.3 kcal/mol)**

| isomer | ΔH relative to the lowest isomer listed (kcal/mol) |
| --- | --- |
| C=CO[C@@H](/C=C\C#CC)c1ccc(N)cc1 | 0.0 |
| C=CO[C@@H](/C=C/C#CC)c1ccc(N)cc1 | 0.6 |

**C14H17NO (±0.3 kcal/mol)**

| isomer | ΔH relative to the lowest isomer listed (kcal/mol) |
| --- | --- |
| C=C[C@@H](OC/C=C/C(=C)C)c1ccncc1 | 0.0 |
| C=C[C@@H](OC/C=C\C(=C)C)c1ccncc1 | 3.5 |